Interaction energies (calculated, isolated molecules, molecules kept rigid in the shapes that they have in contact, zero with the same shapes far apart, ±0.004 eV)

N#CCC=O and CS, C···S:

{"distance_angstrom": 2.99, "energy_ev": -0.164}
{"distance_angstrom": 3.19, "energy_ev": -0.249}
{"distance_angstrom": 3.39, "energy_ev": -0.269}
{"distance_angstrom": 3.59, "energy_ev": -0.257}
{"distance_angstrom": 3.79, "energy_ev": -0.231}
{"distance_angstrom": 4.09, "energy_ev": -0.186}
{"distance_angstrom": 4.39, "energy_ev": -0.145}
{"distance_angstrom": 4.89, "energy_ev": -0.095}
{"distance_angstrom": 5.39, "energy_ev": -0.062}
{"distance_angstrom": 6.39, "energy_ev": -0.029}
{"distance_angstrom": 7.39, "energy_ev": -0.015}
{"distance_angstrom": 9.39, "energy_ev": -0.006}

CSCC1CC1 and C=C, S···C:

{"distance_angstrom": 3.28, "energy_ev": -0.064}
{"distance_angstrom": 3.48, "energy_ev": -0.108}
{"distance_angstrom": 3.68, "energy_ev": -0.118}
{"distance_angstrom": 3.88, "energy_ev": -0.113}
{"distance_angstrom": 4.08, "energy_ev": -0.100}
{"distance_angstrom": 4.38, "energy_ev": -0.078}
{"distance_angstrom": 4.68, "energy_ev": -0.059}
{"distance_angstrom": 5.18, "energy_ev": -0.035}
{"distance_angstrom": 5.68, "energy_ev": -0.021}
{"distance_angstrom": 6.68, "energy_ev": -0.008}
{"distance_angstrom": 7.68, "energy_ev": -0.004}
{"distance_angstrom": 9.68, "energy_ev": -0.001}

CC and [SiH4], C···Si:

{"distance_angstrom": 3.36, "energy_ev": -0.014}
{"distance_angstrom": 3.56, "energy_ev": -0.043}
{"distance_angstrom": 3.76, "energy_ev": -0.050}
{"distance_angstrom": 3.96, "energy_ev": -0.047}
{"distance_angstrom": 4.16, "energy_ev": -0.040}
{"distance_angstrom": 4.46, "energy_ev": -0.029}
{"distance_angstrom": 4.76, "energy_ev": -0.021}
{"distance_angstrom": 5.26, "energy_ev": -0.011}
{"distance_angstrom": 5.76, "energy_ev": -0.007}
{"distance_angstrom": 6.76, "energy_ev": -0.003}
{"distance_angstrom": 7.76, "energy_ev": -0.001}
{"distance_angstrom": 9.76, "energy_ev": 0.000}